One bond to hydrogen stretched or pressed, calculated positions (Å) and forces (eV/Å, ±0.009). Atoms in the order of the SMILES, hydrogens last

molecule	bond	relaxed length (Å)	length (Å)	force on H, away from its neighbour (eV/Å)	energy above the relaxed shape (eV)
CCC(=O)SCCN	C1–H11	1.087	1.413	-4.595	1.009

# CCC(=O)SCCN

{"atoms": ["C", "C", "C", "O", "S", "C", "C", "N", "H", "H", "H", "H", "H", "H", "H", "H", "H", "H", "H"],
 "positions": [[1.233, -2.803, -0.278], [1.803, -1.397, -0.164], [0.783, -0.418, 0.372], [-0.015, -0.692, 1.236], [0.907, 1.185, -0.379], [-0.346, 2.091, 0.553], [-1.691, 2.171, -0.17], [-2.326, 0.899, -0.47], [2.011, -3.503, -0.579], [0.436, -2.84, -1.017], [0.701, -3.222, 0.962], [2.639, -1.378, 0.54], [2.183, -1.037, -1.12], [0.061, 3.086, 0.731], [-0.45, 1.574, 1.506], [-2.365, 2.757, 0.457], [-1.57, 2.719, -1.105], [-1.769, 0.393, -1.146], [-2.351, 0.321, 0.36]],
 "forces": [[-1.312, -1.05, 3.288], [-0.123, -0.162, 0.322], [-0.064, 0.002, 0.053], [0.023, 0.067, -0.023], [0.0, 0.023, 0.001], [-0.016, -0.012, -0.01], [0.026, -0.003, -0.014], [-0.001, 0.014, -0.007], [-0.083, -0.093, 0.248], [-0.148, -0.075, 0.236], [1.726, 1.351, -4.039], [-0.005, -0.002, -0.021], [-0.018, -0.052, -0.057], [0.002, 0.005, -0.001], [0.008, -0.002, 0.002], [-0.008, 0.001, 0.004], [-0.006, 0.004, 0.005], [0.003, -0.003, -0.002], [-0.005, -0.01, 0.015]]}